Isomers of C13H10F3N3O2S2, calculated (isolated molecules, 298.15 K, from a machine-learned potential, ±0.3 kcal/mol)

isomer: relative enthalpy (kcal/mol)
O=CCSc1cccc(/C=N\c2nnsc2COC(F)(F)F)c1: 4.3
O=CCSc1cccc(/C=N/c2nnsc2COC(F)(F)F)c1: 0.0